# Calculated reaction thermochemistry (isolated molecules, 298.15 K, ±0.7 kcal/mol)

reaction	type	heat of reaction (kcal/mol)
CC(CO)CCCc1ccccc1 ⇌ C=C(C)CCCc1ccccc1 + O (water)	loss of water	5.7
CC(CO)CCCc1ccccc1 + ClCl (chlorine) ⇌ CC(CO)CCCc1ccccc1Cl + Cl (hydrogen chloride)	chlorination of the aromatic ring	-30.2
CC(CO)CCCc1ccccc1 + ClCl (chlorine) ⇌ OCC(CCl)CCCc1ccccc1 + Cl (hydrogen chloride)	chlorination of a saturated carbon	-29.6
CC(CO)CCCc1ccccc1 + ClCl (chlorine) ⇌ CC(CO)C(Cl)CCc1ccccc1 + Cl (hydrogen chloride)	chlorination of a saturated carbon	-32.4
COC(=O)c1nccc(F)n1 + C (methane) ⇌ COC=O (methyl formate) + Cc1nccc(F)n1	exchange of groups with methane	-0.8
COC(=O)c1nccc(F)n1 + ClCl (chlorine) ⇌ O=C(OCCl)c1nccc(F)n1 + Cl (hydrogen chloride)	chlorination of a saturated carbon	-27.6
COC(=O)c1nccc(F)n1 + ClCl (chlorine) ⇌ COC(=O)c1ncc(Cl)c(F)n1 + Cl (hydrogen chloride)	chlorination of the aromatic ring	-25.0
COC(=O)c1nccc(F)n1 + O[N+](=O)[O-] (nitric acid) ⇌ COC(=O)c1nc(F)cc([N+](=O)[O-])n1 + O (water)	nitration of the aromatic ring with nitric acid	-24.3
CN=C([SiH3])CCC(=O)O + C (methane) ⇌ CC(=O)O (acetic acid) + CCC([SiH3])=NC	exchange of groups with methane	3.7
CN=C([SiH3])CCC(=O)O + CO (methanol) ⇌ CN=C([SiH3])CCC(=O)OC + O (water)	esterification with methanol	-5.0
CN=C([SiH3])CCC(=O)O + CN (methylamine) ⇌ CN=C([SiH3])CCC(=O)NC + O (water)	condensation of the acid with methylamine	-7.0
CN=C([SiH3])CCC(=O)O ⇌ CCC([SiH3])=NC + O=C=O (carbon dioxide)	loss of carbon dioxide	-5.3
CC(=O)CCC(=O)OC(=O)COc1ccccc1 + O[N+](=O)[O-] (nitric acid) ⇌ CC(=O)CCC(=O)OC(=O)COc1cccc([N+](=O)[O-])c1 + O (water)	nitration of the aromatic ring with nitric acid	-29.3
CC(=O)CCC(=O)OC(=O)COc1ccccc1 + C (methane) ⇌ CC (ethane) + O=CCCC(=O)OC(=O)COc1ccccc1	exchange of groups with methane	10.2
CC(=O)CCC(=O)OC(=O)COc1ccccc1 + ClCl (chlorine) ⇌ CC(=O)CC(Cl)C(=O)OC(=O)COc1ccccc1 + Cl (hydrogen chloride)	chlorination of a saturated carbon	-24.3
CC(=O)CCC(=O)OC(=O)COc1ccccc1 + NO (hydroxylamine) ⇌ CC(CCC(=O)OC(=O)COc1ccccc1)=NO + O (water)	oxime formation	-10.5
C=C(C(C)C)C1CO1 + C (methane) ⇌ C=C(C)C1CO1 (isopropenyloxirane) + CCC (propane)	exchange of groups with methane	3.0
C=C(C(C)C)C1CO1 + Br (hydrogen bromide) ⇌ CC(C)C(CBr)C1CO1	addition of hydrogen bromide to the C=C bond	-16.3
C=C(C(C)C)C1CO1 + BrBr (bromine) ⇌ CC(C)C(Br)(CBr)C1CO1	addition of bromine to the C=C bond	-28.2
C=C(C(C)C)C1CO1 + Cl (hydrogen chloride) ⇌ CC(C)C(CCl)C1CO1	addition of hydrogen chloride to the C=C bond	-13.2